Computed geometry (isolated molecules, Å, at the energy minimum):

N#CNC(=O)NC(F)F, C3H3F2N3O:

Rotational constants (GHz): 2.591, 1.003, 0.828

12
C3H3F2N3O
C -1.363 0.372 1.201
N -0.359 -0.138 0.352
H -1.413 1.451 1.114
F -1.111 0.016 2.480
N 1.333 0.052 -1.224
H -0.208 -1.134 0.337
H 1.885 0.651 -1.813
C 0.376 0.702 -0.433
F -2.557 -0.177 0.888
C 1.526 -1.270 -1.233
N 1.634 -2.424 -1.186
O 0.258 1.900 -0.482

N#CNC(=O)NC(N)=O, C3H4N4O2:

Rotational constants (GHz): 2.953, 1.125, 0.815

13
C3H4N4O2
O 1.452 1.074 -0.016
C -0.596 -0.395 1.525
H -1.084 -0.802 -0.403
O -1.525 -1.059 1.921
H 0.162 0.211 3.279
N 0.507 0.328 -1.921
H 1.027 0.806 1.865
C -0.406 -0.380 -2.595
C 0.574 0.412 -0.526
N 0.290 0.266 2.288
N -0.395 -0.287 0.124
H 1.219 0.837 -2.417
N -1.224 -1.011 -3.123

N#CNC(=O)NC1CCC1, C6H9N3O:

Rotational constants (GHz): 2.467, 0.746, 0.628

19
C6H9N3O
H 1.192 1.631 -0.744
O -0.578 -1.040 2.442
C 1.800 -2.901 0.676
H -1.206 0.636 0.868
C 0.152 -1.331 1.522
H -0.576 2.616 -2.202
N 2.487 -3.214 -0.206
N 0.271 -0.674 0.350
C -0.493 0.510 0.057
H -0.574 0.128 -2.082
H -2.208 0.292 -1.403
H 0.405 2.521 0.579
N 0.985 -2.468 1.638
C -0.868 2.135 -1.274
C 0.244 1.830 -0.244
H -1.686 2.693 -0.822
C -1.176 0.621 -1.318
H 0.898 -2.979 2.499
H 0.930 -1.006 -0.336

N#CNC(=O)NCC(=O)O, C4H5N3O3:

Rotational constants (GHz): 2.284, 0.767, 0.576

15
C4H5N3O3
C -1.033 -0.539 0.422
O -2.865 0.236 1.670
C 2.552 0.877 -1.158
O -1.259 1.728 1.180
O 0.723 -2.106 -1.013
N 2.172 -0.390 -1.335
C 0.980 -0.938 -0.825
N 0.202 -0.073 -0.148
H -1.705 -0.932 -0.342
H -3.239 1.018 2.096
H 0.451 0.894 -0.003
N 2.828 1.989 -0.972
H -0.867 -1.343 1.140
H 2.763 -1.032 -1.834
C -1.703 0.612 1.120

N#CNC(=O)NCc1ccccc1, C9H9N3O:

Rotational constants (GHz): 1.512, 0.432, 0.398

22
C9H9N3O
H -1.771 1.168 -0.387
C 0.670 -2.661 -1.342
C 0.261 1.103 -1.024
C 0.314 -1.343 -1.616
C 0.674 -0.318 -0.746
N -0.855 1.540 -0.196
C 1.401 -0.624 0.406
C -3.022 2.032 1.374
H 1.684 0.174 1.081
C 1.390 -2.959 -0.192
H -0.243 -1.112 -2.515
H 2.320 -2.167 1.574
H -1.643 2.830 2.641
H -0.034 1.214 -2.066
O 0.446 2.483 1.428
H 1.081 1.789 -0.824
N -1.794 2.390 1.750
H 0.387 -3.449 -2.025
H 1.669 -3.981 0.022
N -4.060 1.690 0.982
C 1.755 -1.938 0.681
C -0.630 2.139 0.992

N#CNC(=O)NO, C2H3N3O2:

Rotational constants (GHz): 6.035, 1.765, 1.377

10
C2H3N3O2
C 1.644 0.907 -1.092
H -1.909 -1.147 0.189
N 2.450 1.280 -1.836
H 0.564 1.044 0.629
C -0.154 -0.524 -0.510
N -1.009 -0.852 0.542
O -0.161 -1.130 -1.546
N 0.729 0.498 -0.200
O -1.185 0.176 1.495
H -0.970 -0.253 2.328